Calculated isomers (isolated molecules, 298.15 K, ±0.2 kcal/mol)

**C15H30N2O3S**

isomer,relative enthalpy (kcal/mol)
CO[C@@]12[C@@H](CCC[C@H]1S(N)(=O)=O)CC[C@H](CN)[C@H]2C(C)C,2.7
CO[C@@]12[C@@H](CCC[C@H]1S(N)(=O)=O)CC[C@@H](CN)[C@H]2C(C)C,2.6
CO[C@@]12[C@@H](CCC[C@@H]1S(N)(=O)=O)CC[C@H](CN)[C@@H]2C(C)C,2.3
CO[C@@]12[C@@H](CCC[C@H]1S(N)(=O)=O)CC[C@H](CN)[C@@H]2C(C)C,0.0

**C18H21N3S**

isomer,relative enthalpy (kcal/mol)
NNc1ccc2cc(S)c(/C=N/[C@@H]3C[C@H]4CCC[C@@H]43)cc2c1,19.2
NNc1ccc2cc(S)c(/C=N/[C@@H]3C[C@@H]4CCC[C@H]43)cc2c1,18.3
NNc1ccc2cc(S)c(/C=N\[C@@H]3C[C@@H]4CCC[C@@H]43)cc2c1,3.3
NNc1ccc2cc(S)c(/C=N/[C@@H]3C[C@@H]4CCC[C@@H]43)cc2c1,0.0

**C9H11NS**

isomer,relative enthalpy (kcal/mol)
Nc1ccc(/C=C\CS)cc1,2.0
Nc1ccc(/C=C/CS)cc1,0.0

**C6H12N2O2**

isomer,relative enthalpy (kcal/mol)
CN(C)[C@@H]1C[C@@H](N)OC1=O,0.9
CN(C)[C@@H]1C[C@H](N)OC1=O,0.0

**C6H10F3OP**

isomer,relative enthalpy (kcal/mol)
C/C(=C/P(C)C)OC(F)(F)F,1.7
C/C(=C\P(C)C)OC(F)(F)F,0.0

**C10H16N2Si**

isomer,relative enthalpy (kcal/mol)
C[Si](C)(C)[C@@H]1N[C@@H]1c1ccncc1,2.7
C[Si](C)(C)[C@@H]1N[C@H]1c1ccncc1,0.0